Geometry and vibrations (calculated, gas phase, Å, at the energy minimum):

C#CN1C=CC=CC1, C7H7N:

15
C#CN1C=CC=CC1 C7H7N
C -0.444 -1.103 1.672
H -1.094 -2.304 3.481
H -1.650 -0.480 -0.798
H 2.524 0.000 -1.473
N -0.080 -0.371 0.607
C -0.800 -1.748 2.628
C -0.554 1.360 -1.026
H -1.189 2.189 -1.303
H -1.873 0.666 0.526
H 1.763 -1.353 0.463
C -1.142 0.271 -0.176
C 0.708 1.266 -1.465
C 1.555 0.167 -1.033
H 1.122 2.029 -2.109
C 1.155 -0.588 0.005

Harmonic vibrations (cm^-1): 77, 152, 162, 329, 401, 441, 498, 538, 559, 597, 679, 704, 751, 754, 929, 950, 964, 972, 1003, 1051, 1148, 1196, 1221, 1294, 1309, 1370, 1430, 1464, 1514, 1628, 1691, 2197, 2951, 3101, 3187, 3206, 3216, 3237, 3475
Zero-point energy: 313.1 kJ/mol
Entropy at 298.15 K (vibrations below 60 cm^-1 counted as 60): 351.9 J/(mol K)
Rotational constants (GHz): 5.300, 1.588, 1.249

CC(C)c1ccc(F)n1C(=O)O, C8H10FNO2:

22
CC(C)c1ccc(F)n1C(=O)O C8H10FNO2
H -1.408 1.206 -0.258
C 2.128 -0.670 1.436
C -0.791 0.081 -1.968
F 0.909 -2.418 2.543
H 2.345 1.075 0.053
N -0.072 -0.913 1.008
H -2.473 -2.582 1.915
C 0.235 2.219 -1.175
H -1.427 0.635 -2.658
O -2.325 -0.759 0.599
C 1.710 0.330 0.496
C 0.382 0.187 0.236
O -1.526 -2.402 1.894
C -0.470 0.939 -0.743
H -0.411 2.780 -1.848
H 0.476 2.853 -0.323
H 0.131 -0.184 -2.489
C -1.398 -1.313 1.125
H -1.312 -0.833 -1.694
C 1.029 -1.397 1.718
H 3.107 -0.830 1.847
H 1.159 1.998 -1.712

Harmonic vibrations (cm^-1): 31, 71, 106, 162, 183, 230, 259, 282, 286, 322, 366, 392, 437, 454, 568, 609, 614, 624, 678, 719, 755, 774, 795, 846, 896, 938, 978, 1000, 1039, 1100, 1139, 1144, 1183, 1229, 1252, 1270, 1338, 1341, 1397, 1400, 1419, 1429, 1456, 1494, 1498, 1513, 1519, 1607, 1675, 1819, 3035, 3038, 3084, 3108, 3117, 3123, 3136, 3265, 3280, 3794
Zero-point energy: 458.2 kJ/mol
Entropy at 298.15 K (vibrations below 60 cm^-1 counted as 60): 437.5 J/(mol K)
Rotational constants (GHz): 1.405, 0.827, 0.562